**Calculated bond strengths (gas phase, 298.15 K, some bonds left out, machine-learned potential, ±2 kJ/mol)**

CC(=O)COC(=O)C(O)F:

bond,radicals formed,bond dissociation enthalpy (kJ/mol)
C-C,C[C]=O (acetyl radical) + [CH2]OC(=O)C(O)F,343.8
C-C,[CH3] (methyl radical) + O=[C]COC(=O)C(O)F,360.7
C-H,CC(=O)COC(=O)[C](O)F + [H] (hydrogen atom),383.3
C-C,CC(=O)CO[C]=O + O[CH]F,383.6
C-H,CC(=O)[CH]OC(=O)C(O)F + [H] (hydrogen atom),388.8
C-H,[CH2]C(=O)COC(=O)C(O)F + [H] (hydrogen atom),407.5
C-O,CC(=O)COC(=O)[CH]F + [OH] (hydroxyl radical),408.7
C-O,CC(=O)C[O] + O=[C]C(O)F,422.1
C-F,CC(=O)COC(=O)[CH]O + [F] (fluorine atom),427.9
O-H,CC(=O)COC(=O)C([O])F + [H] (hydrogen atom),454.8

CCC(C)(C)CC=O:

bond,radicals formed,bond dissociation enthalpy (kJ/mol)
C-C,CC[C](C)C + [CH2]C=O,330.4
C-C,[CH2]C(C)(C)CC + [CH]=O (formyl radical),349.7
C-C,[CH2]C (ethyl radical) + C[C](C)CC=O,352.2
C-C,CC[C](C)CC=O + [CH3] (methyl radical),359.4
C-H,CCC(C)(C)C[C]=O + [H] (hydrogen atom),369.1
C-C,[CH3] (methyl radical) + [CH2]C(C)(C)CC=O,372.7
C-H,CCC(C)(C)[CH]C=O + [H] (hydrogen atom),379.9
C-H,C[CH]C(C)(C)CC=O + [H] (hydrogen atom),413.8
C-H,[CH2]CC(C)(C)CC=O + [H] (hydrogen atom),421.1
C-H,[CH2]C(C)(CC)CC=O + [H] (hydrogen atom),427.1

C=C(C)C(CC=O)(OC)OC:

bond,radicals formed,bond dissociation enthalpy (kJ/mol)
C-C,C=C(C)[C](OC)OC + [CH2]C=O,292.8
C-O,C=C(C)[C](CC=O)OC + C[O] (methoxy radical),322.5
C-C,[CH2]C(OC)(OC)C(=C)C + [CH]=O (formyl radical),350.8
C-O,C=C(C)C([O])(CC=O)OC + [CH3] (methyl radical),351.8
C-H,[CH2]C(=C)C(CC=O)(OC)OC + [H] (hydrogen atom),369.6
C-H,C=C(C)C(C[C]=O)(OC)OC + [H] (hydrogen atom),376.8
C-H,C=C(C)C([CH]C=O)(OC)OC + [H] (hydrogen atom),389.3
C-C,C=[C]C + CO[C](CC=O)OC,395.0
C-H,[CH2]OC(CC=O)(OC)C(=C)C + [H] (hydrogen atom),408.1
C-C,C=[C]C(CC=O)(OC)OC + [CH3] (methyl radical),425.8
C-H,[CH]=C(C)C(CC=O)(OC)OC + [H] (hydrogen atom),467.8

CSc1ccoc1CN:

bond,radicals formed,bond dissociation enthalpy (kJ/mol)
C-S,[CH3] (methyl radical) + NCc1occc1[S],266.1
C-N,[CH2]c1occc1SC + [NH2] (amino radical),290.5
C-H,CSc1ccoc1[CH]N + [H] (hydrogen atom),326.8
C-S,C[S] + NCc1[c]cco1,389.6
C-H,[CH2]Sc1ccoc1CN + [H] (hydrogen atom),395.2
N-H,CSc1ccoc1C[NH] + [H] (hydrogen atom),423.7
C-C,CSc1[c]occ1 + [CH2]N,445.2
C-H,CSc1c[c]oc1CN + [H] (hydrogen atom),498.6
C-H,CSc1[c]coc1CN + [H] (hydrogen atom),503.1

Nc1nnn[nH]1:

bond,radicals formed,bond dissociation enthalpy (kJ/mol)
N-H,NC1=NN=N[N]1 + [H] (hydrogen atom),390.1
N-H,[NH]c1nnn[nH]1 + [H] (hydrogen atom),391.7
C-N,[NH2] (amino radical) + [c]1nnn[nH]1,479.8

CN(C)c1cccc(OCO)c1:

bond,radicals formed,bond dissociation enthalpy (kJ/mol)
C-O,CN(C)c1cccc([O])c1 + [CH2]O,288.2
C-N,[CH3] (methyl radical) + C[N]c1cccc(OCO)c1,290.6
C-H,[CH2]N(C)c1cccc(OCO)c1 + [H] (hydrogen atom),376.9
C-N,C[N]C + OCOc1c[c]ccc1,395.1
C-H,CN(C)c1cccc(O[CH]O)c1 + [H] (hydrogen atom),403.3
C-O,[CH2]Oc1cccc(N(C)C)c1 + [OH] (hydroxyl radical),409.3
C-O,CN(C)c1c[c]ccc1 + [O]CO,417.2
O-H,CN(C)c1cccc(OC[O])c1 + [H] (hydrogen atom),441.0
C-H,CN(C)c1[c]c(OCO)ccc1 + [H] (hydrogen atom),468.0
C-H,CN(C)c1[c]ccc(OCO)c1 + [H] (hydrogen atom),469.0
C-H,CN(C)c1c[c]cc(OCO)c1 + [H] (hydrogen atom),469.3
C-H,CN(C)c1cc[c]c(OCO)c1 + [H] (hydrogen atom),474.4